# Isomers, calculated (isolated molecules, 298.15 K, machine-learned potential, ±1.9 kJ/mol)

## C10H13NSi

isomer,enthalpy above the lowest of these (kJ/mol)
C[Si](C)(C)c1cccc(C#N)c1,0.0
C[Si](C)(C)c1ccc(C#N)cc1,0.9
N#CC[SiH2]CCc1ccccc1,83.7
Cc1ccc([SiH2]CCC#N)cc1,94.4
Cc1ccc(C[C@H]([SiH3])C#N)cc1,121.3
Cc1ccc([C@H](C#N)C[SiH3])cc1,124.4
C#Cc1cncc([Si](C)(C)C)c1,160.9
C=C([SiH3])/C=C/c1ccc(N)cc1,186.5
C=C(/C=C/[SiH3])c1ccc(N)cc1,191.3
Cc1ccc(/N=C/C=C/[SiH3])cc1,196.1
C#CCC[SiH2]c1ccc(N)cc1,239.1
[SiH3]/C(=C/c1ccncc1)C1CC1,266.5

## C8H15N

isomer,enthalpy above the lowest of these (kJ/mol)
C1CC[C@H]2CNC[C@@H]2C1,0.0
N[C@]12CCCC[C@H]1CC2,34.9
N[C@H]1CCC[C@@H]2CC[C@@H]21,48.8
C[C@H]1CNC[C@@H]2CC[C@@H]21,72.1
C1CC[C@H]2CN[C@H]2CC1,77.0
C=C[C@H]1CCC[C@H]1NC,78.7
C1CC[C@H]2CC[C@H]2NC1,79.7
C1C[C@H]2CC[C@H]2CCN1,88.4
C1CC[C@H]2C[C@H]2CNC1,106.6
C/C=C/[C@@H]1C[C@H](CN)C1,119.7

## C17H18

isomer,enthalpy above the lowest of these (kJ/mol)
c1ccc([C@H]2CC[C@@H](c3ccccc3)C2)cc1,0.0
c1ccc([C@H]2CC[C@H](c3ccccc3)C2)cc1,0.4

## C7H8O4

isomer,enthalpy above the lowest of these (kJ/mol)
CC(=O)O[C@H]1[C@H]2[C@H](C(=O)O)[C@@H]12,0.0
COC(=O)[C@H]1[C@@H]2[C@@H](C(=O)O)[C@H]12,13.6
CC(=O)OC1=C[C@H]1OC(C)=O,71.4